Bond dissociation enthalpies of FC(F)(F)c1ccc2ccc(C3CC3)cc2n1 (calculated, gas phase, 298.15 K, machine-learned potential, ±3 kJ/mol)

bond	radicals formed	bond dissociation enthalpy (kJ/mol)
C-F	fluorine atom, [F] + F[C](F)c1ccc2ccc(C3CC3)cc2n1	492.9
C-H	FC(F)(F)c1ccc2ccc(C3CC3)[c]c2n1 + hydrogen atom, [H]	480.9
C-H	FC(F)(F)c1[c]cc2ccc(C3CC3)cc2n1 + hydrogen atom, [H]	479.1
C-C	FC(F)(F)c1ccc2cc[c]cc2n1 + [CH]1CC1	474.8
C-H	FC(F)(F)c1ccc2[c]cc(C3CC3)cc2n1 + hydrogen atom, [H]	472.7
C-H	FC(F)(F)c1c[c]c2ccc(C3CC3)cc2n1 + hydrogen atom, [H]	472.6
C-H	FC(F)(F)c1ccc2c[c]c(C3CC3)cc2n1 + hydrogen atom, [H]	470.0
C-H	FC(F)(F)c1ccc2ccc(C3[CH]C3)cc2n1 + hydrogen atom, [H]	453.6
C-C	F[C](F)F + [c]1ccc2ccc(C3CC3)cc2n1	430.4
C-H	FC(F)(F)c1ccc2ccc([C]3CC3)cc2n1 + hydrogen atom, [H]	405.0